Relaxed molecules, calculated positions (Å). Atoms in the order of the SMILES, hydrogens last

NCC[C@@H](CC=O)C1CCC1

Positions:
N1 -0.116 -3.507 -0.023
C2 -0.220 -2.139 0.484
C3 -0.480 -1.195 -0.679
C4 -0.531 0.293 -0.319
C5 -1.617 0.622 0.716
C6 -2.967 0.176 0.241
O7 -3.650 -0.655 0.791
C8 0.810 0.815 0.158
C9 2.011 0.767 -0.814
C10 2.460 2.133 -0.250
C11 1.019 2.344 0.263
H12 -1.003 -3.789 -0.423
H13 0.065 -4.149 0.738
H14 -1.005 -2.021 1.240
H15 0.731 -1.891 0.959
H16 -1.424 -1.485 -1.151
H17 0.299 -1.354 -1.427
H18 -0.774 0.838 -1.239
H19 -1.647 1.706 0.857
H20 -1.408 0.154 1.678
H21 -3.317 0.647 -0.697
H22 1.085 0.346 1.106
H23 2.699 -0.072 -0.744
H24 1.668 0.861 -1.846
H25 2.863 2.864 -0.947
H26 3.157 2.010 0.577
H27 0.882 2.820 1.231
H28 0.408 2.862 -0.480

C[C@@H](C=O)c1ccc([N+](=O)[O-])cc1

Positions:
C1 0.087 0.561 -2.762
C2 0.614 -0.483 -1.788
C3 2.129 -0.494 -1.739
O4 2.832 0.280 -2.340
C5 0.092 -0.284 -0.383
C6 -0.771 -1.208 0.204
C7 -1.262 -1.009 1.489
C8 -0.867 0.124 2.177
N9 -1.377 0.342 3.537
O10 -1.009 1.348 4.124
O11 -2.138 -0.498 3.996
C12 -0.002 1.061 1.630
C13 0.473 0.847 0.345
H14 0.391 1.560 -2.454
H15 -1.000 0.526 -2.800
H16 0.486 0.389 -3.759
H17 0.315 -1.485 -2.112
H18 2.570 -1.268 -1.086
H19 -1.068 -2.088 -0.348
H20 -1.933 -1.713 1.957
H21 0.284 1.926 2.206
H22 1.152 1.566 -0.096